Bond dissociation enthalpies of Cc1c(CNC(=O)Nc2ccccc2)c(O)cc(F)c1[N+](=O)[O-] (computed, gas phase, 298.15 K, some bonds left out, machine-learned potential, ±0.8 kcal/mol):

bond,radicals formed,bond dissociation enthalpy (kcal/mol)
C-N,[CH2]c1c(O)cc(F)c([N+](=O)[O-])c1C + [NH]C(=O)Nc1ccccc1,83.9
C-N,Cc1c(CN[C]=O)c(O)cc(F)c1[N+](=O)[O-] + [NH]c1ccccc1,86.3
C-H,Cc1c([CH]NC(=O)Nc2ccccc2)c(O)cc(F)c1[N+](=O)[O-] + [H] (hydrogen atom),87.9
C-H,[CH2]c1c(CNC(=O)Nc2ccccc2)c(O)cc(F)c1[N+](=O)[O-] + [H] (hydrogen atom),90.4
O-H,Cc1c(CNC(=O)Nc2ccccc2)c([O])cc(F)c1[N+](=O)[O-] + [H] (hydrogen atom),92.1
N-H,Cc1c(CNC(=O)[N]c2ccccc2)c(O)cc(F)c1[N+](=O)[O-] + [H] (hydrogen atom),92.2
C-N,Cc1c(C[NH])c(O)cc(F)c1[N+](=O)[O-] + O=[C]Nc1ccccc1,97.1
N-H,Cc1c(C[N]C(=O)Nc2ccccc2)c(O)cc(F)c1[N+](=O)[O-] + [H] (hydrogen atom),101.2
C-C,[CH3] (methyl radical) + O=C(NCc1[c]c([N+](=O)[O-])c(F)cc1O)Nc1ccccc1,102.2
C-C,Cc1[c]c(O)cc(F)c1[N+](=O)[O-] + [CH2]NC(=O)Nc1ccccc1,104.1
C-N,Cc1c(CNC([NH])=O)c(O)cc(F)c1[N+](=O)[O-] + [c]1ccccc1 (phenyl radical),107.1
C-H,Cc1c(CNC(=O)Nc2[c]cccc2)c(O)cc(F)c1[N+](=O)[O-] + [H] (hydrogen atom),111.4
C-H,Cc1c(CNC(=O)Nc2c[c]ccc2)c(O)cc(F)c1[N+](=O)[O-] + [H] (hydrogen atom),113.1
C-H,Cc1c(CNC(=O)Nc2cc[c]cc2)c(O)cc(F)c1[N+](=O)[O-] + [H] (hydrogen atom),113.6
C-H,Cc1c(CNC(=O)Nc2ccccc2)c(O)[c]c(F)c1[N+](=O)[O-] + [H] (hydrogen atom),117.9
C-O,Cc1c(CNC(=O)Nc2ccccc2)[c]cc(F)c1[N+](=O)[O-] + [OH] (hydroxyl radical),118.6
C-F,Cc1c([N+](=O)[O-])[c]cc(O)c1CNC(=O)Nc1ccccc1 + [F] (fluorine atom),123.5